# Calculated geometry of COCC(=O)/C=C\CC=O, C7H10O3 (isolated molecules, Å, at the energy minimum)

Rotational constants (GHz): 4.104, 0.489, 0.440

20
COCC(=O)/C=C\CC=O C7H10O3
H 0.409 -2.518 -0.683
H -0.911 2.552 4.097
O -1.845 3.403 2.540
O 0.364 -1.096 -2.187
H 1.922 -1.640 -0.934
H 1.795 -2.109 -3.292
C 0.831 -1.539 -0.940
H 0.269 -2.985 -3.033
H 0.320 -1.596 -4.143
O 0.881 -0.820 1.294
C -0.493 1.433 2.241
H -0.783 0.485 2.704
H 0.586 1.474 2.412
C 0.709 -2.000 -3.213
C -0.403 0.572 -0.138
C -0.818 1.455 0.784
C 0.458 -0.581 0.177
C -1.134 2.551 3.016
H -0.704 0.688 -1.167
H -1.454 2.272 0.466